## Computed geometry (gas phase, Å, at the energy minimum)

34
C11H15BrF2N3PS
C 1.332 2.172 -1.258
C 1.028 -4.135 -0.189
H 1.880 -1.428 -0.190
H 2.064 2.798 -1.739
H -2.747 4.520 -2.342
H 1.855 -3.840 -0.838
C 1.407 -5.382 0.595
C 2.515 -4.954 1.548
C 0.779 -3.030 0.840
N 1.508 0.936 -0.860
N -0.607 1.590 -0.380
C 0.019 -0.687 0.272
C -2.088 3.659 -2.244
H 0.547 -5.734 1.165
H -1.781 3.338 -3.238
S 2.041 -3.299 2.150
N 0.078 2.602 -0.989
H -0.381 4.526 1.013
Br -1.695 -0.889 1.042
C 0.289 0.621 -0.321
F -3.538 4.190 0.251
H 3.472 -4.889 1.033
P -0.593 4.174 -1.336
C -2.396 3.860 0.919
H -1.503 5.674 0.301
H 0.144 -4.278 -0.810
C -1.229 4.618 0.333
F -2.575 4.260 2.209
H -2.287 2.780 0.904
C 0.928 -1.667 0.272
H -2.621 2.854 -1.745
H 1.737 -6.191 -0.057
H -0.205 -3.150 1.288
H 2.619 -5.621 2.401
SMILES: C[P@@](CC(F)F)n1cnc(/C(Br)=C/[C@H]2CCCS2)n1